Enthalpies of homolysis (computed, isolated molecules, 298.15 K, from a machine-learned potential, ±0.4 kcal/mol)

CSC=CC(C=O)CF

bond,radicals formed,enthalpy of homolysis (kcal/mol)
C-F,[CH2]C(C=O)C=CSC + [F],112.1
C-H,CSC=[C]C(C=O)CF + [H],109.7
C-H,CS[C]=CC(C=O)CF + [H],103.9
C-H,CSC=CC([CH]F)C=O + [H],100.3
C-H,[CH2]SC=CC(C=O)CF + [H],94.6
C-C,[CH]=CSC + O=C[CH]CF,93.2
C-H,CSC=CC([C]=O)CF + [H],90.2
C-S,C[S] + [CH]=CC(C=O)CF,87.0
C-H,CSC=C[C](C=O)CF + [H],74.7
C-S,[CH3] + O=CC(C=C[S])CF,67.4
C-C,CSC=C[CH]CF + [CH]=O,66.3
C-C,CSC=C[CH]C=O + [CH2]F,66.0

CCC=CC=CN

bond,radicals formed,enthalpy of homolysis (kcal/mol)
C-C,[CH]=CCC + [CH]=CN,118.1
C-H,CC[C]=CC=CN + [H],109.0
C-H,CCC=CC=[C]N + [H],107.2
C-H,CCC=C[C]=CN + [H],104.5
C-N,[CH]=CC=CCC + [NH2],102.7
C-H,[CH2]CC=CC=CN + [H],101.5
C-C,[CH2]C + [CH]=CC=CN,100.6
C-H,CCC=[C]C=CN + [H],98.4
N-H,CCC=CC=C[NH] + [H],80.7
C-H,C[CH]C=CC=CN + [H],77.7
C-C,[CH3] + [CH2]C=CC=CN,68.0

CSc1csnn1

bond,radicals formed,enthalpy of homolysis (kcal/mol)
C-H,CSc1[c]snn1 + [H],119.5
C-H,[CH2]Sc1csnn1 + [H],95.5
C-S,C[S] + [c]1csnn1,90.1
C-S,[CH3] + [S]c1csnn1,69.0